**Computed electron affinities of radicals (gas phase, 298.15 K, from a machine-learned potential, ±2 kJ/mol)**

radical: anion; electron affinity (kJ/mol)
[CH2]C(=O)NN1C=CCC1: [CH2-]C(=O)NN1C=CCC1; 170
CC(=O)[N]N1C=CCC1: CC(=O)[N-]N1C=CCC1; 170
[CH2]C(=O)CC(O)C#N: [CH2-]C(=O)CC(O)C#N; 276
CC(=O)[CH]C(O)C#N: CC(=O)[CH-]C(O)C#N; 276
CC(=O)C[C](O)C#N: CC(=O)C[C-](O)C#N; 134
CC(=O)CC([O])C#N: CC(=O)CC([O-])C#N; 309
C=C[C](OCC=CC(F)F)C(N)=O: C=C[C-](OCC=CC(F)F)C(N)=O; 176
C=CC(OCC=CC(F)F)C([NH])=O: C=CC(OCC=CC(F)F)C([NH-])=O; 335
CSc1cccc2ccc([NH])cc12: CSc1cccc2ccc([NH-])cc12; 198